Computed enthalpies of homolysis of CC(=O)NC1C(=O)NC(=O)C1S (isolated molecules, 298.15 K, some bonds left out, from a machine-learned potential, ±0.02 eV)

bond: radicals formed, enthalpy of homolysis (eV)
- C-C: methyl radical ([CH3]) + O=[C]NC1C(=O)NC(=O)C1S, 3.937
- C-N: acetyl radical (C[C]=O) + [NH]C1C(=O)NC(=O)C1S, 4.194
- C-N: CC([NH])=O + O=C1[CH]C(S)C(=O)N1, 3.934
- C-S: CC(=O)NC1[CH]C(=O)NC1=O + sulfanyl radical ([SH]), 3.023
- C-H: [CH2]C(=O)NC1C(=O)NC(=O)C1S + hydrogen atom ([H]), 4.269
- N-H: CC(=O)[N]C1C(=O)NC(=O)C1S + hydrogen atom ([H]), 4.704
- C-H: CC(=O)N[C]1C(=O)NC(=O)C1S + hydrogen atom ([H]), 3.618
- C-H: CC(=O)NC1[C](S)C(=O)NC1=O + hydrogen atom ([H]), 3.638
- S-H: CC(=O)NC1C(=O)NC(=O)C1[S] + hydrogen atom ([H]), 3.845